Computed proton affinities (isolated molecules, 298.15 K, machine-learned potential, ±0.02 eV)

**CP(C)C=CC=CC=O**

| ion formed | atom | proton affinity (eV) |
| --- | --- | --- |
| C[PH+](C)C=CC=CC=O | P | 9.761 |
| CP(C)C=CC=CC=[OH+] | O | 9.278 |

**OC1CCC(Br)CC1**

| ion formed | atom | proton affinity (eV) |
| --- | --- | --- |
| [OH2+]C1CCC(Br)CC1 | O | 8.421 |

**C=COCC(=C)C=C**

| ion formed | atom | proton affinity (eV) |
| --- | --- | --- |
| C=C[OH+]CC(=C)C=C | O | 8.228 |

**CCCC(O)C#N**

| ion formed | atom | proton affinity (eV) |
| --- | --- | --- |
| CCCC(O)C#[NH+] | N | 8.154 |
| CCCC([OH2+])C#N | O | 7.520 |

**OCN1CCC(S)C1**

| ion formed | atom | proton affinity (eV) |
| --- | --- | --- |
| OC[NH+]1CCC(S)C1 | N | 9.856 |

**CCC(C)P(=O)(O)O**

| ion formed | atom | proton affinity (eV) |
| --- | --- | --- |
| CCC(C)P(O)(O)=[OH+] | O | 9.074 |
| CCC(C)P(=O)(O)[OH2+] | O | 7.635 |

**CC(=O)CC(C)CCN**

| ion formed | atom | proton affinity (eV) |
| --- | --- | --- |
| CC(=O)CC(C)CC[NH3+] | N | 10.172 |

**c1cc2c(nn1)CCO2**

| ion formed | atom | proton affinity (eV) |
| --- | --- | --- |
| c1cc2c(n[nH+]1)CCO2 | N | 9.924 |
| c1cc2c([nH+]n1)CCO2 | N | 9.643 |
| c1cc2c(nn1)CC[OH+]2 | O | 7.492 |

**O=C(CBr)CCO**

| ion formed | atom | proton affinity (eV) |
| --- | --- | --- |
| OCCC(=[OH+])CBr | O | 8.766 |

**C=C=CCS**

| ion formed | atom | proton affinity (eV) |
| --- | --- | --- |
| C=C=CC[SH2+] | S | 8.240 |

**C=CCN(C)C=CCO**

| ion formed | atom | proton affinity (eV) |
| --- | --- | --- |
| C=CC[NH+](C)C=CCO | N | 9.983 |